## Calculated isomers (isolated molecules, 298.15 K)

### C5H8N2O3 (±0.5 kcal/mol)

isomer: relative enthalpy (kcal/mol)
- CC#C[C@](N)(O)C[N+](=O)[O-]: 41.4
- C[C@H]1CC(=O)N([N+](=O)[O-])C1: 14.2
- CC(=O)N/C(C)=C\[N+](=O)[O-]: 0.0

### C5H8F3NO2 (±0.2 kcal/mol)

- COCC/N=C\OC(F)(F)F: 0.7
- COCC/N=C/OC(F)(F)F: 0.0

### C8H11NO5 (±0.6 kcal/mol)

- C=C[C@H](OC/C=C/[N+](=O)[O-])OC(C)=O: 104.6
- C=C[C@H](OC(C)=O)OC(=O)CC(N)=O: 0.0

### C17H26 (±0.3 kcal/mol)

- CC(C)(C)[C@H]1CCC[C@H](Cc2ccccc2)C1: 1.4
- CC(C)(C)[C@H]1CCC[C@@H](Cc2ccccc2)C1: 0.0

### C18H28N2O2Si (±0.3 kcal/mol)

- C[Si](C)(C)[C@H]1C[C@@H]2CN(C(=O)Oc3ccccc3)C[C@@H]2CCN1: 2.6
- C[Si](C)(C)[C@H]1C[C@H]2CN(C(=O)Oc3ccccc3)C[C@H]2CCN1: 1.2
- C[Si](C)(C)[C@H]1C[C@@H]2CN(C(=O)Oc3ccccc3)C[C@H]2CCN1: 0.7
- C[Si](C)(C)[C@H]1C[C@H]2CN(C(=O)Oc3ccccc3)C[C@@H]2CCN1: 0.0

### C5H11NO2S (±0.19 kcal/mol)

- CO/C(C)=N\C[S@](C)=O: 4.0
- CO/C(C)=N/C[S@](C)=O: 0.0

### C12H13ClO2 (±0.2 kcal/mol)

- O=C(/C=C\CCO)Cc1ccc(Cl)cc1: 0.5
- O=C(/C=C/CCO)Cc1ccc(Cl)cc1: 0.0

### C7H7NO (±0.19 kcal/mol)

- C#CCCO/C=C\C#N: 1.7
- C#CCCO/C=C/C#N: 0.0